Computed tautomers (gas phase, 298.15 K, machine-learned potential, ±0.4 kcal/mol)

tautomer A: tautomer B | ΔH (A to B) (kcal/mol) | ΔG (A to B) (kcal/mol) | B at equilibrium (%)
CC=C1NC(=S)CO1: CCc1nc(S)co1 | -7.2 | -7.5 | >99
CC=C1N=C(S)CO1: CCc1nc(S)co1 | -12.8 | -13.0 | >99
CC=C1NC(S)=CO1: CCc1nc(S)co1 | -24.0 | -23.9 | >99
CCC1=NC(=S)CO1: CCc1nc(S)co1 | -2.9 | -3.4 | >99
CC=C1NC(SC)=CO1: CCc1nc(SC)co1 | -24.4 | -24.1 | >99
CC=C1NC=CO1: CCc1ncco1 | -25.3 | -25.1 | >99
CN(C)c1coc(=N)[nH]1: CN(C)c1coc(N)n1 | -11.6 | -11.6 | >99
CN(C)c1coc(=O)[nH]1: CN(C)c1coc(O)n1 | 7.3 | 7.5 | <1
CN(C)c1coc(=S)[nH]1: CN(C)c1coc(S)n1 | 0.0 | -0.3 | 64
C=C1NC(OC)=CO1: COc1coc(C)n1 | -26.8 | -27.6 | >99
COc1coc(=N)[nH]1: COc1coc(N)n1 | -11.0 | -10.2 | >99
COC1=NC(=O)CO1: COc1nc(O)co1 | 13.2 | 13.1 | <1
CSc1coc(=S)[nH]1: CSc1coc(S)n1 | 1.9 | 1.6 | 6
CSC1=NC(=O)CO1: CSc1nc(O)co1 | 9.8 | 9.6 | <1